Computed conformers (isolated molecules, atoms numbered as in the SMILES, hydrogens last, ±0.1 kcal/mol)

**CN(C)C[Si](C)(C)C1CCCC1**

conformer: shape | relative energy (kcal/mol)
1: C1-N2-C4-Si5 -75°; N2-C4-Si5-C6 -169°; C4-Si5-C8-C9 67° | 0.00
2: C1-N2-C4-Si5 -166°; N2-C4-Si5-C6 -73°; C4-Si5-C8-C9 -74° | 0.09
3: C1-N2-C4-Si5 -69°; N2-C4-Si5-C6 -42°; C4-Si5-C8-C9 171° | 0.15
4: C1-N2-C4-Si5 159°; N2-C4-Si5-C6 -173°; C4-Si5-C8-C9 -54° | 0.21
5: C1-N2-C4-Si5 157°; N2-C4-Si5-C6 -176°; C4-Si5-C8-C9 59° | 0.47

**O=S(=O)(Nc1ccccc1)c1ccc2ncccc2c1**

1: O1-S2-N4-C5 59°; S2-N4-C5-C6 114°; O1-S2-C11-C12 160° | 0.00
2: O1-S2-N4-C5 57°; S2-N4-C5-C6 114°; O1-S2-C11-C12 158° | 0.02
3: O1-S2-N4-C5 173°; S2-N4-C5-C6 67°; O1-S2-C11-C12 168° | 0.40
4: O1-S2-N4-C5 170°; S2-N4-C5-C6 -114°; O1-S2-C11-C12 167° | 0.41

**CC(=O)N[C@H]1CC[C@H]1N(C)C**

1: C1-C2-N4-C5 179°; C2-N4-C5-C6 79°; C7-C8-N9-C10 -60° | 0.00
2: C1-C2-N4-C5 177°; C2-N4-C5-C6 82°; C7-C8-N9-C10 -60° | 0.02
3: C1-C2-N4-C5 -1°; C2-N4-C5-C6 85°; C7-C8-N9-C10 -61° | 2.80
4: C1-C2-N4-C5 176°; C2-N4-C5-C6 141°; C7-C8-N9-C10 -57° | 2.97
5: C1-C2-N4-C5 176°; C2-N4-C5-C6 81°; C7-C8-N9-C10 36° | 4.32

**CC(=O)N[C@H]1CC[C@@H]1N(C)C**

1: C1-C2-N4-C5 179°; C2-N4-C5-C6 144°; C7-C8-N9-C10 -168° | 0.00
2: C1-C2-N4-C5 -178°; C2-N4-C5-C6 143°; C7-C8-N9-C10 -168° | 0.00
3: C1-C2-N4-C5 176°; C2-N4-C5-C6 160°; C7-C8-N9-C10 171° | 1.40
4: C1-C2-N4-C5 176°; C2-N4-C5-C6 -52°; C7-C8-N9-C10 67° | 1.41
5: C1-C2-N4-C5 9°; C2-N4-C5-C6 98°; C7-C8-N9-C10 67° | 2.46